Bond lengths and angles (calculated, gas phase, atoms numbered as in the SMILES, hydrogens last):

NS(=O)(=O)[C@H]1C[C@@H](CCO)[C@H]2CNCC[C@@H]2C1:

bond	length (Å)
N1-S2	1.652
S2=O3	1.430
S2=O4	1.430
S2-C5	1.775
C5-C6	1.518
C6-C7	1.538
C7-C8	1.531
C8-C9	1.515
C9-O10	1.422
C7-C11	1.551
C11-C12	1.525
C12-N13	1.457
N13-C14	1.457
C14-C15	1.517
C15-C16	1.528
C16-C17	1.539
C17-C5	1.529
C16-C11	1.532
N1-H18	1.010
N1-H19	1.010
C5-H20	1.094
C6-H21	1.089
C6-H22	1.094
C7-H23	1.092
C8-H24	1.094
C8-H25	1.090
C9-H26	1.093
C9-H27	1.093
O10-H28	0.958
C11-H29	1.095
C12-H30	1.100
C12-H31	1.091
N13-H32	1.011
C14-H33	1.089
C14-H34	1.102
C15-H35	1.092
C15-H36	1.093
C16-H37	1.097
C17-H38	1.092
C17-H39	1.090

angle	value (degrees)
N1-S2-O3	107.5
N1-S2-O4	107.3
N1-S2-C5	103.5
O3-S2-O4	121.3
O3-S2-C5	108.0
O4-S2-C5	107.9
S2-C5-C6	112.3
S2-C5-C17	111.4
C6-C5-C17	111.1
C5-C6-C7	110.4
C6-C7-C8	109.5
C6-C7-C11	111.2
C8-C7-C11	114.1
C7-C8-C9	113.2

C[C@](O)(c1ncc(O)nn1)[C@H]1C[C@H](O)C[C@H]2[C@@H]3CC[C@H](N)[C@@]321:

bond	length (Å)
C1-C2	1.524
C2-O3	1.420
C2-C4	1.517
C4:N5	1.353
N5:C6	1.310
C6:C7	1.407
C7-O8	1.339
C7:N9	1.312
N9:N10	1.338
C2-C11	1.557
C11-C12	1.537
C12-C13	1.521
C13-O14	1.420
C13-C15	1.524
C15-C16	1.512
C16-C17	1.503
C17-C18	1.516
C18-C19	1.536
C19-C20	1.542
C20-N21	1.466
C20-C22	1.523
N10:C4	1.321
C22-C11	1.521
C22-C16	1.521
C22-C17	1.506
C1-H23	1.086
C1-H24	1.089
C1-H25	1.089
O3-H26	0.966
C6-H27	1.082
O8-H28	0.965
C11-H29	1.096
C12-H30	1.092
C12-H31	1.089
C13-H32	1.090
O14-H33	0.966
C15-H34	1.093
C15-H35	1.089
C16-H36	1.083
C17-H37	1.084
C18-H38	1.091
C18-H39	1.092
C19-H40	1.089
C19-H41	1.092
C20-H42	1.087
N21-H43	1.010
N21-H44	1.013

angle	value (degrees)
C1-C2-O3	107.2
C1-C2-C4	109.8
C1-C2-C11	111.2
O3-C2-C4	108.8
O3-C2-C11	108.4
C4-C2-C11	111.4
C2-C4-N5	118.7
C2-C4-N10	116.4
N5-C4-N10	124.9
C4-N5-C6	115.8
N5-C6-C7	119.9
C6-C7-O8	119.1
C6-C7-N9	121.9
O8-C7-N9	118.9

CC(C)(C)Oc1cnccc1/C=N/O:

bond	length (Å)
C1-C2	1.516
C2-C3	1.520
C2-C4	1.520
C2-O5	1.459
O5-C6	1.368
C6:C7	1.397
C7:N8	1.330
N8:C9	1.339
C9:C10	1.383
C10:C11	1.397
C11-C12	1.463
C12=N13	1.277
N13-O14	1.395
C11:C6	1.397
C1-H15	1.089
C1-H16	1.089
C1-H17	1.089
C3-H18	1.089
C3-H19	1.089
C3-H20	1.090
C4-H21	1.089
C4-H22	1.089
C4-H23	1.090
C7-H24	1.082
C9-H25	1.082
C10-H26	1.080
C12-H27	1.084
O14-H28	0.960

angle	value (degrees)
C1-C2-C3	110.7
C1-C2-C4	111.0
C1-C2-O5	103.1
C3-C2-C4	110.5
C3-C2-O5	110.6
C4-C2-O5	110.7
C2-O5-C6	118.2
O5-C6-C7	120.8
O5-C6-C11	120.3
C7-C6-C11	118.7
C6-C7-N8	123.8
C7-N8-C9	117.1
N8-C9-C10	123.6
C9-C10-C11	119.3